# Computed electron affinities of radicals (isolated molecules, 298.15 K, machine-learned potential, ±0.5 kcal/mol)

| radical | anion | electron affinity (kcal/mol) |
| --- | --- | --- |
| [O]C(=O)c1cc(S)no1 | O=C([O-])c1cc(S)no1 | 97.3 |
| O=C(O)c1cc([S])no1 | O=C(O)c1cc([S-])no1 | 74.2 |
| [O]C(=O)c1ccno1 | O=C([O-])c1ccno1 | 94.6 |
| O=[N+]([O-])c1cc([S])on1 | O=[N+]([O-])c1cc([S-])on1 | 81.7 |
| [O]B(O)c1ccno1 | [O-]B(O)c1ccno1 | 85.7 |